## Reaction thermochemistry (computed, isolated molecules, 298.15 K, ±0.6 kcal/mol)

reaction: type | reaction enthalpy (kcal/mol) | Gibbs energy of reaction (kcal/mol) | log10 K
CC(Br)C(Cl)C[N+](=O)[O-] + Cl → CC(Br)CC[N+](=O)[O-] + ClCl: reverse of the chlorination of a saturated carbon | 26.7 | 26.1 | -19.2
CC(C#N)CCN + Br → CC(C#N)CCBr + N: reverse of the exchange of bromine for amino | -4.9 | -5.2 | 3.8
CC(CCC#N)C(N)=O → CC(C#N)CCC#N + O: reverse of the addition of water to the C≡N bond | 19.2 | 7.7 | -5.7
CC#N + CCCCC(N)=O → CC(C#N)CCC(N)=O + C: reverse of the exchange of groups with methane | -5.0 | -3.2 | 2.4
CC(CCC1CC1)C(N)=O → CC(C#N)CCC1CC1 + O: reverse of the addition of water to the C≡N bond | 16.7 | 5.3 | -3.9
CC(C#N)CCC(O)O → CC(C#N)CCC=O + O: reverse of the hydration of the carbonyl group | 6.4 | -5.1 | 3.8
CC(C#N)C(Cl)CCN + Cl → CC(C#N)CCCN + ClCl: reverse of the chlorination of a saturated carbon | 29.8 | 28.9 | -21.2
C=CCC(C)C#N + O → CC(C#N)CCCO: reverse of the loss of water | -9.1 | 2.4 | -1.8
CC(Cl)(C#N)CCF + Cl → CC(C#N)CCF + ClCl: reverse of the chlorination of a saturated carbon | 25.2 | 24.3 | -17.8
C#N + CC(C)CCS → CC(C#N)CCS + C: reverse of the exchange of groups with methane | -10.3 | -10.0 | 7.3
CC(CCl)C(C)CCBr + Cl → CC(C)C(C)CCBr + ClCl: reverse of the chlorination of a saturated carbon | 28.3 | 28.4 | -20.8
C#N + CCCC(C)C(C)C → CC(C)C(C)CCC#N + C: reverse of the exchange of groups with methane | -10.9 | -10.3 | 7.5